# Bond strengths, computed (isolated molecules, 298.15 K, some bonds left out, ±2 kJ/mol)

## CC(C)N1CCC(CN)CC1

{"bond": "C-H", "radicals_formed": "[CH2]C(C)N1CCC(CN)CC1 + [H]", "bond_dissociation_enthalpy_kj_per_mol": 426.0}
{"bond": "C-H", "radicals_formed": "CC(C)N1C[CH]C(CN)CC1 + [H]", "bond_dissociation_enthalpy_kj_per_mol": 420.8}
{"bond": "N-H", "radicals_formed": "CC(C)N1CCC(C[NH])CC1 + [H]", "bond_dissociation_enthalpy_kj_per_mol": 414.3}
{"bond": "C-H", "radicals_formed": "CC(C)N1CC[C](CN)CC1 + [H]", "bond_dissociation_enthalpy_kj_per_mol": 408.2}
{"bond": "C-H", "radicals_formed": "CC(C)N1[CH]CC(CN)CC1 + [H]", "bond_dissociation_enthalpy_kj_per_mol": 387.3}
{"bond": "C-H", "radicals_formed": "CC(C)N1CCC([CH]N)CC1 + [H]", "bond_dissociation_enthalpy_kj_per_mol": 386.3}
{"bond": "C-H", "radicals_formed": "C[C](C)N1CCC(CN)CC1 + [H]", "bond_dissociation_enthalpy_kj_per_mol": 385.1}
{"bond": "C-N", "radicals_formed": "[CH2]C1CCN(C(C)C)CC1 + [NH2]", "bond_dissociation_enthalpy_kj_per_mol": 358.8}
{"bond": "C-C", "radicals_formed": "CC(C)N1CC[CH]CC1 + [CH2]N", "bond_dissociation_enthalpy_kj_per_mol": 341.8}
{"bond": "C-C", "radicals_formed": "[CH3] + C[CH]N1CCC(CN)CC1", "bond_dissociation_enthalpy_kj_per_mol": 338.3}
{"bond": "C-N", "radicals_formed": "C[CH]C + NCC1CC[N]CC1", "bond_dissociation_enthalpy_kj_per_mol": 328.4}

## CN(C)C(=O)CCc1ccccc1

{"bond": "C-H", "radicals_formed": "CN(C)C(=O)CCc1[c]cccc1 + [H]", "bond_dissociation_enthalpy_kj_per_mol": 472.7}
{"bond": "C-C", "radicals_formed": "[CH2]CC(=O)N(C)C + [c]1ccccc1", "bond_dissociation_enthalpy_kj_per_mol": 435.4}
{"bond": "C-H", "radicals_formed": "CN(C)C(=O)[CH]Cc1ccccc1 + [H]", "bond_dissociation_enthalpy_kj_per_mol": 398.7}
{"bond": "C-H", "radicals_formed": "[CH2]N(C)C(=O)CCc1ccccc1 + [H]", "bond_dissociation_enthalpy_kj_per_mol": 389.6}
{"bond": "C-N", "radicals_formed": "C[N]C + O=[C]CCc1ccccc1", "bond_dissociation_enthalpy_kj_per_mol": 381.1}
{"bond": "C-H", "radicals_formed": "CN(C)C(=O)C[CH]c1ccccc1 + [H]", "bond_dissociation_enthalpy_kj_per_mol": 372.1}
{"bond": "C-N", "radicals_formed": "[CH3] + C[N]C(=O)CCc1ccccc1", "bond_dissociation_enthalpy_kj_per_mol": 369.2}
{"bond": "C-C", "radicals_formed": "CN(C)[C]=O + [CH2]Cc1ccccc1", "bond_dissociation_enthalpy_kj_per_mol": 362.6}
{"bond": "C-C", "radicals_formed": "[CH2]C(=O)N(C)C + [CH2]c1ccccc1", "bond_dissociation_enthalpy_kj_per_mol": 317.1}

## CN(C)c1nc(-c2ccccc2)cs1

{"bond": "C-C", "radicals_formed": "CN(C)c1n[c]cs1 + [c]1ccccc1", "bond_dissociation_enthalpy_kj_per_mol": 506.1}
{"bond": "C-H", "radicals_formed": "CN(C)c1nc(-c2ccccc2)[c]s1 + [H]", "bond_dissociation_enthalpy_kj_per_mol": 493.2}
{"bond": "C-H", "radicals_formed": "CN(C)c1nc(-c2cc[c]cc2)cs1 + [H]", "bond_dissociation_enthalpy_kj_per_mol": 472.2}
{"bond": "C-H", "radicals_formed": "CN(C)c1nc(-c2c[c]ccc2)cs1 + [H]", "bond_dissociation_enthalpy_kj_per_mol": 470.3}
{"bond": "C-H", "radicals_formed": "CN(C)c1nc(-c2[c]cccc2)cs1 + [H]", "bond_dissociation_enthalpy_kj_per_mol": 468.2}
{"bond": "C-N", "radicals_formed": "C[N]C + [c]1nc(-c2ccccc2)cs1", "bond_dissociation_enthalpy_kj_per_mol": 417.0}
{"bond": "C-H", "radicals_formed": "[CH2]N(C)c1nc(-c2ccccc2)cs1 + [H]", "bond_dissociation_enthalpy_kj_per_mol": 381.7}
{"bond": "C-N", "radicals_formed": "[CH3] + C[N]c1nc(-c2ccccc2)cs1", "bond_dissociation_enthalpy_kj_per_mol": 290.9}

## CS(=O)(=O)c1csc(C(N)=O)n1

{"bond": "C-H", "radicals_formed": "CS(=O)(=O)c1[c]sc(C(N)=O)n1 + [H]", "bond_dissociation_enthalpy_kj_per_mol": 506.4}
{"bond": "N-H", "radicals_formed": "CS(=O)(=O)c1csc(C([NH])=O)n1 + [H]", "bond_dissociation_enthalpy_kj_per_mol": 489.5}
{"bond": "C-H", "radicals_formed": "[CH2]S(=O)(=O)c1csc(C(N)=O)n1 + [H]", "bond_dissociation_enthalpy_kj_per_mol": 438.3}
{"bond": "C-N", "radicals_formed": "CS(=O)(=O)c1csc([C]=O)n1 + [NH2]", "bond_dissociation_enthalpy_kj_per_mol": 437.9}
{"bond": "C-C", "radicals_formed": "CS(=O)(=O)c1cs[c]n1 + N[C]=O", "bond_dissociation_enthalpy_kj_per_mol": 432.5}
{"bond": "C-S", "radicals_formed": "C[S](=O)=O + NC(=O)c1n[c]cs1", "bond_dissociation_enthalpy_kj_per_mol": 344.2}
{"bond": "C-S", "radicals_formed": "[CH3] + NC(=O)c1nc([S](=O)=O)cs1", "bond_dissociation_enthalpy_kj_per_mol": 307.5}

## NCc1cccc(NC(=O)CCO)c1

{"bond": "C-H", "radicals_formed": "NCc1cc[c]c(NC(=O)CCO)c1 + [H]", "bond_dissociation_enthalpy_kj_per_mol": 475.7}
{"bond": "C-H", "radicals_formed": "NCc1[c]ccc(NC(=O)CCO)c1 + [H]", "bond_dissociation_enthalpy_kj_per_mol": 474.2}
{"bond": "C-H", "radicals_formed": "NCc1[c]c(NC(=O)CCO)ccc1 + [H]", "bond_dissociation_enthalpy_kj_per_mol": 473.2}
{"bond": "C-H", "radicals_formed": "NCc1c[c]cc(NC(=O)CCO)c1 + [H]", "bond_dissociation_enthalpy_kj_per_mol": 471.2}
{"bond": "C-N", "radicals_formed": "NCc1c[c]ccc1 + [NH]C(=O)CCO", "bond_dissociation_enthalpy_kj_per_mol": 466.6}
{"bond": "O-H", "radicals_formed": "NCc1cccc(NC(=O)CC[O])c1 + [H]", "bond_dissociation_enthalpy_kj_per_mol": 448.7}
{"bond": "N-H", "radicals_formed": "[NH]Cc1cccc(NC(=O)CCO)c1 + [H]", "bond_dissociation_enthalpy_kj_per_mol": 422.3}
{"bond": "C-O", "radicals_formed": "[CH2]CC(=O)Nc1cccc(CN)c1 + [OH]", "bond_dissociation_enthalpy_kj_per_mol": 404.1}
{"bond": "N-H", "radicals_formed": "NCc1cccc([N]C(=O)CCO)c1 + [H]", "bond_dissociation_enthalpy_kj_per_mol": 403.0}
{"bond": "C-C", "radicals_formed": "[CH2]N + O=C(CCO)Nc1c[c]ccc1", "bond_dissociation_enthalpy_kj_per_mol": 401.0}
{"bond": "C-H", "radicals_formed": "NCc1cccc(NC(=O)[CH]CO)c1 + [H]", "bond_dissociation_enthalpy_kj_per_mol": 400.2}
{"bond": "C-H", "radicals_formed": "NCc1cccc(NC(=O)C[CH]O)c1 + [H]", "bond_dissociation_enthalpy_kj_per_mol": 395.8}
{"bond": "C-C", "radicals_formed": "NCc1cccc(N[C]=O)c1 + [CH2]CO", "bond_dissociation_enthalpy_kj_per_mol": 377.2}
{"bond": "C-C", "radicals_formed": "[CH2]C(=O)Nc1cccc(CN)c1 + [CH2]O", "bond_dissociation_enthalpy_kj_per_mol": 357.7}
{"bond": "C-N", "radicals_formed": "[NH]c1cccc(CN)c1 + O=[C]CCO", "bond_dissociation_enthalpy_kj_per_mol": 355.8}
{"bond": "C-H", "radicals_formed": "N[CH]c1cccc(NC(=O)CCO)c1 + [H]", "bond_dissociation_enthalpy_kj_per_mol": 336.6}
{"bond": "C-N", "radicals_formed": "[NH2] + [CH2]c1cccc(NC(=O)CCO)c1", "bond_dissociation_enthalpy_kj_per_mol": 308.8}

## C=CC1CCCC1N(C)C

{"bond": "C-H", "radicals_formed": "[CH]=CC1CCCC1N(C)C + [H]", "bond_dissociation_enthalpy_kj_per_mol": 464.6}
{"bond": "C-H", "radicals_formed": "C=[C]C1CCCC1N(C)C + [H]", "bond_dissociation_enthalpy_kj_per_mol": 449.6}
{"bond": "C-C", "radicals_formed": "[CH]=C + CN(C)C1[CH]CCC1", "bond_dissociation_enthalpy_kj_per_mol": 409.9}
{"bond": "C-H", "radicals_formed": "C=CC1CC[CH]C1N(C)C + [H]", "bond_dissociation_enthalpy_kj_per_mol": 408.5}
{"bond": "C-H", "radicals_formed": "C=CC1[CH]CCC1N(C)C + [H]", "bond_dissociation_enthalpy_kj_per_mol": 404.8}
{"bond": "C-H", "radicals_formed": "C=CC1C[CH]CC1N(C)C + [H]", "bond_dissociation_enthalpy_kj_per_mol": 404.0}
{"bond": "C-H", "radicals_formed": "[CH2]N(C)C1CCCC1C=C + [H]", "bond_dissociation_enthalpy_kj_per_mol": 386.6}
{"bond": "C-H", "radicals_formed": "C=CC1CCC[C]1N(C)C + [H]", "bond_dissociation_enthalpy_kj_per_mol": 375.6}
{"bond": "C-H", "radicals_formed": "C=C[C]1CCCC1N(C)C + [H]", "bond_dissociation_enthalpy_kj_per_mol": 340.4}
{"bond": "C-N", "radicals_formed": "C=CC1CCCC1[N]C + [CH3]", "bond_dissociation_enthalpy_kj_per_mol": 323.6}
{"bond": "C-N", "radicals_formed": "C=CC1[CH]CCC1 + C[N]C", "bond_dissociation_enthalpy_kj_per_mol": 318.9}